Electron affinities of radicals (calculated, isolated molecules, 298.15 K, from a machine-learned potential, ±2 kJ/mol)

radical	anion	electron affinity (kJ/mol)
[NH]C(=O)C(=O)c1ccncc1	[NH-]C(=O)C(=O)c1ccncc1	354.4